**Isomers (calculated, isolated molecules, 298.15 K)**

**C11H18O2 (±0.02 eV)**

isomer	enthalpy above the lowest of these (eV)
O=C(O)[C@]12CCCC[C@@H]1CCCC2	0.000
CC(=O)O[C@@H]1CCC=C1C(C)(C)C	0.747
CC(=O)O[C@@H]1CCC[C@H](C2CC2)C1	1.041
CC(=O)O[C@@H]1CCCC[C@H]1C1CC1	1.062
C=C[C@@H](CC)C[C@H](C=C)OC(C)=O	1.739
CC(C)(C)COC(=O)/C=C/C1CC1	1.751
C=CCC(=O)O[C@@H](C)CC1CCC1	1.915
C=CC[C@@H](C=C)OC/C=C/COC	3.915

**C9H13NO2 (±0.01 eV)**

isomer	enthalpy above the lowest of these (eV)
CC(=O)N[C@@H]1C=CCC[C@@H]1C=O	0.000
CC(=O)N[C@@H]1C=CCC[C@H]1C=O	0.009

**C14H20N2O3S (±0.013 eV)**

isomer	enthalpy above the lowest of these (eV)
COc1c(N)cccc1S(=O)(=O)[C@@]12CCC[C@@H]1NCC2	0.000
COc1c(N)cccc1S(=O)(=O)[C@@]12CCC[C@H]1NCC2	0.694

**C15H28N2O4S (±0.014 eV)**

isomer	enthalpy above the lowest of these (eV)
CN(C)C1(NC(=O)CO[C@@H]2CC[C@H](S(C)(=O)=O)C2)CCCC1	0.000
CN(C)C1(NC(=O)CO[C@@H]2CC[C@@H](S(C)(=O)=O)C2)CCCC1	0.013

**C12H13NS (±0.03 eV)**

isomer	enthalpy above the lowest of these (eV)
CC(C)c1nc(-c2ccccc2)cs1	0.000
CN(C)c1cccc(-c2cccs2)c1	0.802
CC(C)C(=S)Cc1ccc(C#N)cc1	0.840
C=C[C@@H](C#N)C[C@@H](C=C)c1cccs1	1.933

**C9H13BrN2O2 (±0.03 eV)**

isomer	enthalpy above the lowest of these (eV)
NCc1cccc(CO)c1N[C@@H](O)Br	0.000
C[C@@]1(CO)c2[nH]cnc2CCO[C@@H]1Br	0.018
CC(C)(C)[C@@H](O)c1c(Br)cnnc1O	0.647

**C6H4N2O4 (±0.02 eV)**

isomer	enthalpy above the lowest of these (eV)
O=C(O)c1cnc(C(=O)O)cn1	0.000
O=C(O)c1cccnc1[N+](=O)[O-]	3.256

**C6H9BO7 (±0.03 eV)**

isomer	enthalpy above the lowest of these (eV)
O=C(O)CCC(=O)OC(=O)CB(O)O	0.000
CC(=O)OCC(=O)OC(=O)CB(O)O	0.387